Heats of reaction, computed (isolated molecules, 298.15 K, from a machine-learned potential, ±0.6 kcal/mol)

| reaction | type | ΔH (kcal/mol) | Gibbs energy of reaction (kcal/mol) | log10 K |
| --- | --- | --- | --- | --- |
| CS(=O)C1C=CC1 + chlorine, ClCl ⇌ O=S(CCl)C1C=CC1 + hydrogen chloride, Cl | chlorination of a saturated carbon | -25.4 | -24.8 | 18.2 |
| CS(=O)C1C=CC1 + hydrogen, [H][H] ⇌ methylsulfinylcyclobutane, CS(=O)C1CCC1 | hydrogenation of the C=C bond | -34.1 | -25.1 | 18.4 |
| CS(=O)C1C=CC1 + hydrogen bromide, Br ⇌ CS(=O)C1CC(Br)C1 | addition of hydrogen bromide to the C=C bond | -22.8 | -11.9 | 8.7 |
| CS(=O)C1C=CC1 + hydrogen bromide, Br ⇌ CS(=O)C1CCC1Br | addition of hydrogen bromide to the C=C bond | -23.6 | -12.6 | 9.2 |
| CSC1=CC(O)C1 + chlorine, ClCl ⇌ CSC1=CC(O)C1Cl + hydrogen chloride, Cl | chlorination of a saturated carbon | -30.5 | -30.0 | 22.0 |
| CSC1=CC(O)C1 + water, O ⇌ CSC1(O)CC(O)C1 | addition of water to the C=C bond | -14.1 | -2.4 | 1.8 |
| CSC1=CC(O)C1 + hydrogen bromide, Br ⇌ CSC1CC(O)C1Br | addition of hydrogen bromide to the C=C bond | -18.4 | -7.8 | 5.7 |
| CSC1=CC(O)C1 + hydrogen peroxide, OO ⇌ CS(=O)C1=CC(O)C1 + water, O | oxidation of the sulfur atom with hydrogen peroxide | -45.3 | -44.1 | 32.4 |
| CSC1=CC(c2cccs2)C1 + nitric acid, O[N+](=O)[O-] ⇌ CSC1=CC(c2ccc([N+](=O)[O-])s2)C1 + water, O | nitration of the aromatic ring with nitric acid | -27.6 | -26.1 | 19.1 |
| CSC1=CC(c2cccs2)C1 + hydrogen chloride, Cl ⇌ CSC1CC(c2cccs2)C1Cl | addition of hydrogen chloride to the C=C bond | -16.6 | -5.9 | 4.3 |
| CSC1=CC(c2cccs2)C1 + bromine, BrBr ⇌ CSC1(Br)CC(c2cccs2)C1Br | addition of bromine to the C=C bond | -29.6 | -17.6 | 12.9 |
| CSC1=CC(c2cccs2)C1 + hydrogen chloride, Cl ⇌ CSC1(Cl)CC(c2cccs2)C1 | addition of hydrogen chloride to the C=C bond | -16.2 | -5.0 | 3.6 |
| CSC1C=C(C#N)C1 + hydrogen chloride, Cl ⇌ CSC1CC(C#N)C1Cl | addition of hydrogen chloride to the C=C bond | -18.0 | -7.3 | 5.3 |
| CSC1C=C(C#N)C1 + bromine, BrBr ⇌ CSC1CC(Br)(C#N)C1Br | addition of bromine to the C=C bond | -25.8 | -14.2 | 10.4 |
| CSC1C=C(C#N)C1 + hydrogen bromide, Br ⇌ CSC1CC(C#N)C1Br | addition of hydrogen bromide to the C=C bond | -19.7 | -9.0 | 6.6 |
| CSC1C=C(C#N)C1 + chlorine, ClCl ⇌ CSC1(Cl)C=C(C#N)C1 + hydrogen chloride, Cl | chlorination of a saturated carbon | -29.1 | -28.5 | 20.9 |
| CSC1C=C(C2CC2)C1 + hydrogen, [H][H] ⇌ CCCC1=CC(SC)C1 | opening of the three-membered ring with hydrogen | -36.2 | -28.0 | 20.5 |
| CSC1C=C(C2CC2)C1 + bromine, BrBr ⇌ CSC1CC(Br)(C2CC2)C1Br | addition of bromine to the C=C bond | -32.7 | -20.5 | 15.0 |
| CSC1C=C(C2CC2)C1 + hydrogen peroxide, OO ⇌ CS(=O)C1C=C(C2CC2)C1 + water, O | oxidation of the sulfur atom with hydrogen peroxide | -53.7 | -52.0 | 38.1 |
| CSC1C=C(C2CC2)C1 + hydrogen, [H][H] ⇌ CSC1C=C(C(C)C)C1 | opening of the three-membered ring with hydrogen | -37.2 | -29.1 | 21.3 |
| CSC1C=C(CC(C)=O)C1 + hydrogen bromide, Br ⇌ CSC1CC(Br)(CC(C)=O)C1 | addition of hydrogen bromide to the C=C bond | -19.6 | -8.3 | 6.1 |
| CSC1C=C(CC(C)=O)C1 + hydrogen chloride, Cl ⇌ CSC1CC(CC(C)=O)C1Cl | addition of hydrogen chloride to the C=C bond | -18.6 | -7.5 | 5.5 |
| CSC1C=C(CC(C)=O)C1 + hydrogen cyanide, C#N ⇌ CSC1C=C(CC(C)(O)C#N)C1 | addition of hydrogen cyanide to the carbonyl group | -12.4 | 0.1 | -0.1 |
| CSC1C=C(CC(C)=O)C1 + bromine, BrBr ⇌ CSC1CC(Br)(CC(C)=O)C1Br | addition of bromine to the C=C bond | -32.5 | -20.4 | 15.0 |
| CSC1C=CC1 + hydrogen bromide, Br ⇌ CSC1CC(Br)C1 | addition of hydrogen bromide to the C=C bond | -21.7 | -11.0 | 8.1 |
| CSC1C=CC1 + chlorine, ClCl ⇌ CSC1(Cl)C=CC1 + hydrogen chloride, Cl | chlorination of a saturated carbon | -30.6 | -29.9 | 21.9 |
| CSC1C=CC1 + bromine, BrBr ⇌ CSC1CC(Br)C1Br | addition of bromine to the C=C bond | -34.8 | -23.8 | 17.4 |
| CSC1C=CC1 + water, O ⇌ CSC1CC(O)C1 | addition of water to the C=C bond | -14.8 | -3.9 | 2.8 |
| C[Si](C)(C)C1=CC(CCl)C1 ⇌ C=C1C=C([Si](C)(C)C)C1 + hydrogen chloride, Cl | loss of hydrogen chloride | 13.2 | 2.2 | -1.6 |
| C[Si](C)(C)C1=CC(CCl)C1 + hydrogen bromide, Br ⇌ C[Si](C)(C)C1CC(CCl)C1Br | addition of hydrogen bromide to the C=C bond | -21.2 | -10.0 | 7.3 |
| C[Si](C)(C)C1=CC(CCl)C1 + water, O ⇌ C[Si](C)(C)C1CC(CCl)C1O | addition of water to the C=C bond | -14.3 | -2.8 | 2.1 |
| C[Si](C)(C)C1=CC(CCl)C1 + methane, C ⇌ CC1C=C([Si](C)(C)C)C1 + chloromethane, CCl | exchange of groups with methane | 5.6 | 3.9 | -2.9 |